**Conformers, computed (isolated molecules, atoms numbered as in the SMILES, hydrogens last, machine-learned potential, ±0.004 eV)**

**Cc1cc2c(/C=N\[C@@H]3CC[C@@H]3/C=N\c3cc[nH]c3)nccc2cn1**

{"conformer": "1", "shape": "C4-C5-C6-N7 -139°; C6-N7-C8-C9 159°; C10-C11-C12-N13 127°; C12-N13-C14-C15 -30°", "energy_above_the_lowest_ev": 0.000}
{"conformer": "2", "shape": "C4-C5-C6-N7 62°; C6-N7-C8-C9 -158°; C10-C11-C12-N13 171°; C12-N13-C14-C15 8°", "energy_above_the_lowest_ev": 0.124}
{"conformer": "3", "shape": "C4-C5-C6-N7 -123°; C6-N7-C8-C9 -129°; C10-C11-C12-N13 161°; C12-N13-C14-C15 24°", "energy_above_the_lowest_ev": 0.128}

**Brc1cccnc1Cc1ccccc1**

{"conformer": "1", "shape": "N6-C7-C8-C9 99°; C7-C8-C9-C10 125°", "energy_above_the_lowest_ev": 0.000}
{"conformer": "2", "shape": "N6-C7-C8-C9 0°; C7-C8-C9-C10 90°", "energy_above_the_lowest_ev": 0.082}

**N=CCS**

{"conformer": "1", "shape": "N1-C2-C3-S4 116°; C2-C3-S4-H9 -62°", "energy_above_the_lowest_ev": 0.000}
{"conformer": "2", "shape": "N1-C2-C3-S4 2°; C2-C3-S4-H9 71°", "energy_above_the_lowest_ev": 0.027}
{"conformer": "3", "shape": "N1-C2-C3-S4 120°; C2-C3-S4-H9 73°", "energy_above_the_lowest_ev": 0.054}
{"conformer": "4", "shape": "N1-C2-C3-S4 120°; C2-C3-S4-H9 -59°", "energy_above_the_lowest_ev": 0.057}
{"conformer": "5", "shape": "N1-C2-C3-S4 119°; C2-C3-S4-H9 144°", "energy_above_the_lowest_ev": 0.083}